Computed heats of reaction (isolated molecules, 298.15 K, ±0.7 kcal/mol):

reaction	reaction enthalpy (kcal/mol)	Gibbs energy of reaction (kcal/mol)
CC(=O)Oc1cc(C(C)C)n[nH]1 + ClCl -> CC(=O)Oc1[nH]nc(C(C)C)c1Cl + Cl	-25.7	-25.0
CC(=O)Oc1cc(C(C)C)n[nH]1 + ClCl -> CC(=O)Oc1cc(C(C)(C)Cl)n[nH]1 + Cl	-31.9	-30.8
CC(=O)Oc1cc(C(C)C)n[nH]1 + O -> CC(=O)O + CC(C)c1cc(O)[nH]n1	-0.9	-2.6
CC(=O)Oc1cc(C(C)C)n[nH]1 + O[N+](=O)[O-] -> CC(=O)Oc1[nH]nc(C(C)C)c1[N+](=O)[O-] + O	-26.8	-24.9
CC(=O)Oc1cc(C(C)C)n[nH]1 + ClCl -> CC(=O)Oc1cc(C(C)CCl)n[nH]1 + Cl	-28.8	-28.1
C=C(C)c1cnc[nH]1 + ClCl -> C=C(CCl)c1cnc[nH]1 + Cl	-26.6	-25.9
C=C(C)c1cnc[nH]1 + C -> C=Cc1cnc[nH]1 + CC	6.0	5.1
C=C(C)c1cnc[nH]1 + O -> CC(C)(O)c1cnc[nH]1	-10.3	1.3
C=C(C)c1cnc[nH]1 + Br -> CC(C)(Br)c1cnc[nH]1	-15.6	-4.5
C=C(C)c1cnc[nH]1 + Br -> CC(CBr)c1cnc[nH]1	-12.5	-1.4
C=C(C)c1cnc[nH]1 + BrBr -> CC(Br)(CBr)c1cnc[nH]1	-24.0	-12.1
C=C(C)c1cnc[nH]1 + O[N+](=O)[O-] -> C=C(C)c1[nH]cnc1[N+](=O)[O-] + O	-25.4	-23.8
C=C(C)c1cnc[nH]1 + Cl -> CC(C)(Cl)c1cnc[nH]1	-12.5	-1.3
CC(=O)CC1CCCC1=O + [H][H] -> CC(=O)CC1CCCC1O	-12.1	-3.0
CC(=O)CC1CCCC1=O + C#N -> CC(O)(C#N)CC1CCCC1=O	-12.5	-0.3
CC(=O)CC1CCCC1=O + O -> CC(=O)CC1CCCC1(O)O	-6.0	6.1
CC(=O)CC1CCCC1=O + C#N -> CC(=O)CC1CCCC1(O)C#N	-12.8	-0.8
CC(=O)CC1CCCC1=O + CN -> CN=C1CCCC1CC(C)=O + O	-0.8	-0.4
CC(=O)CC1CCCC1=O + ClCl -> CC(=O)CC1(Cl)CCCC1=O + Cl	-30.1	-29.4
CC(=O)CC1CCCC1=O + CO -> COC1(O)CCCC1CC(C)=O	-9.1	4.4
CC(=O)CC1CCCC1=O + CN -> CN=C(C)CC1CCCC1=O + O	0.1	0.8
O=CC1CC([N+](=O)[O-])CCC1=O + NO -> O=CC1CC([N+](=O)[O-])CCC1=NO + O	-11.5	-9.7
O=CC1CC([N+](=O)[O-])CCC1=O + NO -> O=C1CCC([N+](=O)[O-])CC1C=NO + O	-13.2	-11.9
O=CC1CC([N+](=O)[O-])CCC1=O + ClCl -> O=CC1C(=O)CCC([N+](=O)[O-])C1Cl + Cl	-27.4	-26.6
O=CC1CC([N+](=O)[O-])CCC1=O + ClCl -> O=CC1CC(Cl)([N+](=O)[O-])CCC1=O + Cl	-26.7	-25.6
O=CC1CC([N+](=O)[O-])CCC1=O + [H][H] -> O=C1CCC([N+](=O)[O-])CC1CO	-20.9	-11.7
O=CC1CC([N+](=O)[O-])CCC1=O + C#N -> N#CC(O)C1CC([N+](=O)[O-])CCC1=O	-15.2	-3.5
O=CC1CC([N+](=O)[O-])CCC1=O + CO -> COC1(O)CCC([N+](=O)[O-])CC1C=O	-14.3	-0.2
O=CC1CC([N+](=O)[O-])CCC1=O + 3 [H][H] -> NC1CCC(=O)C(C=O)C1 + 2 O	-105.5	-102.0